**Reaction enthalpies from bond strengths, calculated (gas phase, 298.15 K, bond dissociation enthalpies in kcal/mol, ±0.4 kcal/mol)**

O=[N+]([O-])C1CO1 (nitrooxirane) + C (methane) → CC1CO1 (methyloxirane) + O=[NH+][O-]
Broken: C-N in O=[N+]([O-])C1CO1 (nitrooxirane) 64.3, C-H in C (methane) 104.7
Formed: C-C in CC1CO1 (methyloxirane) 96.7, N-H in O=[NH+][O-] 70.4
ΔH = 169.0 - 167.1 = 1.9 kcal/mol